Computed geometry (gas phase, Å, at the energy minimum)

30
C12H15NO2
C 0.8673 -1.7343 -0.1156
H -0.9416 1.2479 2.6726
H 2.6448 -1.1444 -1.1333
H 2.9240 -2.8362 1.4121
H 0.6317 3.2127 0.1495
C -0.3643 1.2046 1.7520
H 0.6303 1.6100 1.9241
H 2.3869 -2.8772 -1.0366
C 2.3255 -1.9485 -0.4671
H 4.2616 -2.1843 0.4685
C -2.3786 1.7033 0.3180
H -0.5887 4.4106 -1.6431
H 0.2509 -1.0289 -2.1041
C -1.0562 1.9774 0.6574
C -1.1100 -2.4823 -1.4255
C -0.3985 2.9645 -0.0657
C -0.2608 -0.2451 1.3428
C 3.2254 -2.0186 0.7570
H -3.9998 2.2294 -0.9857
C -2.9723 2.4254 -0.7082
H -1.7311 -2.4534 -2.3088
C -1.0830 3.6338 -1.0740
H 0.5240 -2.4834 0.5974
H 3.1768 -1.0937 1.3286
N -2.3508 3.3823 -1.4044
C -0.0261 -1.7183 -1.3139
H -1.4020 -3.1504 -0.6265
H -2.9341 0.9341 0.8371
O -1.0403 -1.1034 1.6669
O 0.7890 -0.4335 0.5285

Structure: C=C[C@@H](CC)OC(=O)Cc1ccncc1